Relaxed molecules: calculated positions (Å); atoms in no particular order

30
C12H14FO2P
F 4.358 2.068 -1.546
H 2.990 0.563 -3.133
C 1.096 1.863 -0.028
C -1.945 1.768 -0.420
H 0.570 2.255 0.833
P -0.864 -2.076 0.269
H -1.372 0.098 -1.568
H -2.989 -0.113 1.849
H 1.295 -3.106 0.620
C -1.429 -2.723 1.895
O -1.904 2.875 -0.866
H -2.517 -2.713 1.949
O -2.918 1.359 0.431
C 0.431 1.030 -0.929
H -1.021 -2.147 2.728
C 2.448 0.912 -2.268
C 2.423 2.217 -0.228
H -0.637 0.090 1.384
C -2.705 -0.012 0.806
H 0.611 -0.070 -2.760
C 1.117 0.569 -2.049
C 3.075 1.729 -1.347
H 1.194 -1.581 1.523
H 1.466 -1.568 -0.229
H -3.349 -0.645 0.191
C 0.945 -2.075 0.582
C -0.985 0.609 -0.678
C -1.228 -0.286 0.542
H 2.946 2.867 0.457
H -1.103 -3.758 1.992

SMILES: CP(C)[C@@H]1COC(=O)[C@H]1c1ccc(F)cc1

---

28
C9H18O
C -0.468 -0.787 1.154
C 0.261 -0.899 2.490
H -2.127 -1.938 1.930
O -0.306 3.060 -1.595
H 2.122 0.257 0.990
H -1.251 0.714 -2.609
C -0.787 0.667 -1.620
H 0.270 1.923 0.624
H -0.999 -2.877 0.954
H -0.786 3.115 -2.424
C 0.264 1.760 -1.498
H -0.918 -1.488 -1.520
C -0.166 -0.710 -1.395
H -0.455 -0.974 3.309
H -2.150 -1.787 0.179
H 0.887 -1.795 2.512
C 0.520 -0.810 -0.027
C 0.984 1.683 -0.167
H 0.588 -0.884 -2.168
C -1.497 -1.908 1.041
H 0.897 -0.039 2.688
H -1.008 0.163 1.148
H 2.321 0.105 -0.739
H 1.004 1.622 -2.299
H 1.034 -1.777 0.020
H 1.762 2.446 -0.136
C 1.582 0.294 0.045
H -1.573 0.864 -0.888

SMILES: CC(C)[C@H]1CC[C@@H](O)CC1

---

23
C10H11NO
H 3.591 0.728 0.717
H -3.614 -2.238 -0.556
N 2.604 2.823 1.999
C -0.342 -1.176 -0.761
H -2.058 -3.203 -0.695
H 2.120 3.327 2.722
C -2.322 -1.695 -2.273
H 3.533 2.555 2.275
C 0.378 -0.112 -0.016
H -2.291 -0.130 -0.704
C -1.801 -1.038 -1.014
C 2.510 0.782 0.703
C 1.865 1.832 1.370
O 0.256 -2.158 -1.172
C -2.614 -2.315 -0.955
H -3.118 -1.186 -2.792
H -0.040 2.698 1.849
H -1.572 -2.173 -2.884
H -1.336 1.011 0.654
C 1.775 -0.173 0.029
C 0.471 1.894 1.337
C -0.259 0.936 0.650
H 2.267 -0.989 -0.480

SMILES: Nc1ccc(C(=O)C2CC2)cc1

---

13
C5H5ClO2
Cl -1.481 0.173 3.494
H -0.640 -1.493 2.057
O -1.402 1.219 0.747
O 1.017 -1.116 -0.024
C 0.857 0.128 -2.575
C 0.121 0.506 -1.528
H 1.557 -0.691 -2.482
H 0.602 -0.349 2.526
C -0.631 0.309 0.914
H -0.590 1.315 -1.578
C 0.259 -0.190 -0.233
H 0.769 0.624 -3.529
C -0.437 -0.436 2.214

SMILES: C=CC(=O)C(=O)CCl

---

27
C11H12N2O2
C -2.072 -1.063 -0.422
C -0.844 -0.595 -0.722
C 0.996 0.908 0.055
H -1.099 -0.957 -4.189
C -0.402 -0.490 -2.141
H -0.378 -1.701 1.725
C -0.589 0.793 -2.916
C 1.164 -0.438 2.487
H 1.261 -0.956 3.428
H 2.584 2.150 0.819
O 3.671 2.029 2.945
H -2.428 -0.430 -3.070
C 0.124 -0.164 0.304
O 3.001 0.450 4.267
H -1.129 1.586 -2.420
C 1.920 1.320 1.001
C -1.371 -0.435 -3.284
H -2.258 -0.629 1.563
H 0.203 1.115 -3.577
H 0.526 -1.008 -2.355
C 1.986 0.642 2.209
N -2.647 -1.206 0.835
H 0.938 1.425 -0.890
C 0.240 -0.835 1.532
H -2.704 -1.406 -1.229
H -3.652 -1.178 0.829
N 2.959 1.073 3.215

SMILES: N/C=C(\c1ccc([N+](=O)[O-])cc1)C1CC1

---

17
C6H7F3O
C 0.341 -0.819 -0.497
H -0.493 3.977 0.684
F 2.509 -2.249 -1.463
C -0.919 3.393 1.497
H -1.623 -1.034 0.319
C -0.839 1.966 1.199
H -0.370 3.627 2.407
H -1.953 3.701 1.633
H 1.327 -0.464 -0.203
C 1.243 -2.592 -1.731
C -0.778 0.785 0.962
C -0.658 -0.632 0.627
H -0.329 -1.201 1.496
F 0.943 -2.034 -2.911
H 0.018 -0.292 -1.393
O 0.397 -2.231 -0.762
F 1.188 -3.904 -1.867

SMILES: CC#CCCOC(F)(F)F